Calculated bond strengths (isolated molecules, 298.15 K, some bonds left out, from a machine-learned potential, ±0.02 eV):

C=CC1CCN(F)C1:

{"bond": "C-C", "radicals_formed": "[CH]=C (vinyl radical) + FN1C[CH]CC1", "bond_dissociation_enthalpy_ev": 4.265}
{"bond": "F-N", "radicals_formed": "C=CC1CC[N]C1 + [F] (fluorine atom)", "bond_dissociation_enthalpy_ev": 2.984}
{"bond": "C-H", "radicals_formed": "[CH]=CC1CCN(F)C1 + [H] (hydrogen atom)", "bond_dissociation_enthalpy_ev": 4.833}
{"bond": "C-H", "radicals_formed": "C=[C]C1CCN(F)C1 + [H] (hydrogen atom)", "bond_dissociation_enthalpy_ev": 4.685}
{"bond": "C-H", "radicals_formed": "C=C[C]1CCN(F)C1 + [H] (hydrogen atom)", "bond_dissociation_enthalpy_ev": 3.585}
{"bond": "C-H", "radicals_formed": "C=CC1[CH]CN(F)C1 + [H] (hydrogen atom)", "bond_dissociation_enthalpy_ev": 4.256}

CSc1cccc(NCCl)c1:

{"bond": "C-S", "radicals_formed": "[CH3] (methyl radical) + [S]c1cccc(NCCl)c1", "bond_dissociation_enthalpy_ev": 2.927}
{"bond": "C-S", "radicals_formed": "C[S] + ClCNc1c[c]ccc1", "bond_dissociation_enthalpy_ev": 3.750}
{"bond": "C-N", "radicals_formed": "CSc1c[c]ccc1 + [NH]CCl", "bond_dissociation_enthalpy_ev": 4.453}
{"bond": "C-N", "radicals_formed": "CSc1cccc([NH])c1 + [CH2]Cl", "bond_dissociation_enthalpy_ev": 3.228}
{"bond": "C-Cl", "radicals_formed": "[CH2]Nc1cccc(SC)c1 + [Cl] (chlorine atom)", "bond_dissociation_enthalpy_ev": 3.403}
{"bond": "C-H", "radicals_formed": "[CH2]Sc1cccc(NCCl)c1 + [H] (hydrogen atom)", "bond_dissociation_enthalpy_ev": 4.072}
{"bond": "C-H", "radicals_formed": "CSc1[c]ccc(NCCl)c1 + [H] (hydrogen atom)", "bond_dissociation_enthalpy_ev": 4.908}
{"bond": "C-H", "radicals_formed": "CSc1c[c]cc(NCCl)c1 + [H] (hydrogen atom)", "bond_dissociation_enthalpy_ev": 4.879}
{"bond": "C-H", "radicals_formed": "CSc1cc[c]c(NCCl)c1 + [H] (hydrogen atom)", "bond_dissociation_enthalpy_ev": 4.923}
{"bond": "N-H", "radicals_formed": "CSc1cccc([N]CCl)c1 + [H] (hydrogen atom)", "bond_dissociation_enthalpy_ev": 4.023}
{"bond": "C-H", "radicals_formed": "CSc1cccc(N[CH]Cl)c1 + [H] (hydrogen atom)", "bond_dissociation_enthalpy_ev": 4.115}
{"bond": "C-H", "radicals_formed": "CSc1[c]c(NCCl)ccc1 + [H] (hydrogen atom)", "bond_dissociation_enthalpy_ev": 4.919}

BrCNCC1CC1:

{"bond": "C-Br", "radicals_formed": "[Br] (bromine atom) + [CH2]NCC1CC1", "bond_dissociation_enthalpy_ev": 2.994}
{"bond": "C-N", "radicals_formed": "[CH2]Br + [NH]CC1CC1", "bond_dissociation_enthalpy_ev": 3.846}
{"bond": "C-N", "radicals_formed": "[NH]CBr + [CH2]C1CC1", "bond_dissociation_enthalpy_ev": 3.732}
{"bond": "C-C", "radicals_formed": "[CH2]NCBr + [CH]1CC1", "bond_dissociation_enthalpy_ev": 4.063}
{"bond": "C-H", "radicals_formed": "Br[CH]NCC1CC1 + [H] (hydrogen atom)", "bond_dissociation_enthalpy_ev": 4.244}
{"bond": "N-H", "radicals_formed": "BrC[N]CC1CC1 + [H] (hydrogen atom)", "bond_dissociation_enthalpy_ev": 4.365}
{"bond": "C-H", "radicals_formed": "BrCN[CH]C1CC1 + [H] (hydrogen atom)", "bond_dissociation_enthalpy_ev": 4.031}
{"bond": "C-H", "radicals_formed": "BrCNC[C]1CC1 + [H] (hydrogen atom)", "bond_dissociation_enthalpy_ev": 4.659}
{"bond": "C-H", "radicals_formed": "BrCNCC1[CH]C1 + [H] (hydrogen atom)", "bond_dissociation_enthalpy_ev": 4.729}

CSC1CCC(Cc2ccccc2)CC1:

{"bond": "C-S", "radicals_formed": "[CH3] (methyl radical) + [S]C1CCC(Cc2ccccc2)CC1", "bond_dissociation_enthalpy_ev": 3.192}
{"bond": "C-S", "radicals_formed": "C[S] + [CH]1CCC(Cc2ccccc2)CC1", "bond_dissociation_enthalpy_ev": 3.158}
{"bond": "C-C", "radicals_formed": "CSC1CC[CH]CC1 + [CH2]c1ccccc1 (benzyl radical)", "bond_dissociation_enthalpy_ev": 3.366}
{"bond": "C-C", "radicals_formed": "[CH2]C1CCC(SC)CC1 + [c]1ccccc1 (phenyl radical)", "bond_dissociation_enthalpy_ev": 4.496}
{"bond": "C-H", "radicals_formed": "[CH2]SC1CCC(Cc2ccccc2)CC1 + [H] (hydrogen atom)", "bond_dissociation_enthalpy_ev": 4.044}
{"bond": "C-H", "radicals_formed": "CS[C]1CCC(Cc2ccccc2)CC1 + [H] (hydrogen atom)", "bond_dissociation_enthalpy_ev": 4.016}
{"bond": "C-H", "radicals_formed": "CSC1[CH]CC(Cc2ccccc2)CC1 + [H] (hydrogen atom)", "bond_dissociation_enthalpy_ev": 4.254}
{"bond": "C-H", "radicals_formed": "CSC1C[CH]C(Cc2ccccc2)CC1 + [H] (hydrogen atom)", "bond_dissociation_enthalpy_ev": 4.303}
{"bond": "C-H", "radicals_formed": "CSC1CC[C](Cc2ccccc2)CC1 + [H] (hydrogen atom)", "bond_dissociation_enthalpy_ev": 4.241}
{"bond": "C-H", "radicals_formed": "CSC1CCC([CH]c2ccccc2)CC1 + [H] (hydrogen atom)", "bond_dissociation_enthalpy_ev": 3.837}
{"bond": "C-H", "radicals_formed": "CSC1CCC(Cc2[c]cccc2)CC1 + [H] (hydrogen atom)", "bond_dissociation_enthalpy_ev": 4.872}
{"bond": "C-H", "radicals_formed": "CSC1CCC(Cc2c[c]ccc2)CC1 + [H] (hydrogen atom)", "bond_dissociation_enthalpy_ev": 4.876}
{"bond": "C-H", "radicals_formed": "CSC1CCC(Cc2cc[c]cc2)CC1 + [H] (hydrogen atom)", "bond_dissociation_enthalpy_ev": 4.895}

ClCc1nccnn1:

{"bond": "C-Cl", "radicals_formed": "[Cl] (chlorine atom) + [CH2]c1nccnn1", "bond_dissociation_enthalpy_ev": 3.121}
{"bond": "C-C", "radicals_formed": "[CH2]Cl + [c]1nccnn1", "bond_dissociation_enthalpy_ev": 4.305}
{"bond": "C-H", "radicals_formed": "Cl[CH]c1nccnn1 + [H] (hydrogen atom)", "bond_dissociation_enthalpy_ev": 3.823}
{"bond": "C-H", "radicals_formed": "ClCc1n[c]cnn1 + [H] (hydrogen atom)", "bond_dissociation_enthalpy_ev": 4.576}
{"bond": "C-H", "radicals_formed": "ClCc1nc[c]nn1 + [H] (hydrogen atom)", "bond_dissociation_enthalpy_ev": 4.752}